Calculated bonds broken and formed (gas phase, 298.15 K, bond dissociation enthalpies in kJ/mol, ±2 kJ/mol):

NC(=O)c1c[nH]c(C2CC2)n1 + Cl (hydrogen chloride) -> NC(=O)Cl + c1c[nH]c(C2CC2)n1
Broken: C-C in NC(=O)c1c[nH]c(C2CC2)n1 463.2, Cl-H in Cl (hydrogen chloride) 431.1
Formed: C-Cl in NC(=O)Cl 353.2, C-H in c1c[nH]c(C2CC2)n1 491.0
ΔH = 894.3 - 844.2 = 50.1 kJ/mol

C[Si](C)(C)C1C=C1C=O + ClCl (chlorine) -> C[Si](C)(CCl)C1C=C1C=O + Cl (hydrogen chloride)
Broken: C-H in C[Si](C)(C)C1C=C1C=O 423.3, Cl-Cl in ClCl (chlorine) 242.0
Formed: C-Cl in C[Si](C)(CCl)C1C=C1C=O 344.1, H-Cl in Cl (hydrogen chloride) 431.1
ΔH = 665.3 - 775.2 = -109.9 kJ/mol